## Proton affinities, computed (isolated molecules, 298.15 K, from a machine-learned potential, ±1.8 kJ/mol)

### C=C(C)CC(O)C(N)=O

| ion formed | atom | proton affinity (kJ/mol) |
| --- | --- | --- |
| C=C(C)CC(O)C(N)=[OH+] | O | 893 |

### C=C(C)CC(O)Cl

| ion formed | atom | proton affinity (kJ/mol) |
| --- | --- | --- |
| C=C(C)CC([OH2+])Cl | O | 772 |

### C=CC(O)CC

| ion formed | atom | proton affinity (kJ/mol) |
| --- | --- | --- |
| C=CC([OH2+])CC | O | 806 |